Conformers, computed (isolated molecules, atoms numbered as in the SMILES, hydrogens last, from a machine-learned potential, ±0.1 kcal/mol):

C=C(C)CN(C)C(C)=O:

conformer: shape | energy above the lowest (kcal/mol)
1: C1-C2-C4-N5 7°; C2-C4-N5-C6 83°; C4-N5-C7-C8 -7° | 0.00
2: C1-C2-C4-N5 -121°; C2-C4-N5-C6 65°; C4-N5-C7-C8 175° | 0.04
3: C1-C2-C4-N5 121°; C2-C4-N5-C6 -69°; C4-N5-C7-C8 -178° | 0.05
4: C1-C2-C4-N5 -121°; C2-C4-N5-C6 63°; C4-N5-C7-C8 -10° | 0.49
5: C1-C2-C4-N5 -10°; C2-C4-N5-C6 -80°; C4-N5-C7-C8 177° | 0.86

C=CCC(=O)N(C)C:

1: C1-C2-C3-C4 -129°; C2-C3-C4-O5 -97°; C3-C4-N6-C7 -176° | 0.00
2: C1-C2-C3-C4 7°; C2-C3-C4-O5 -101°; C3-C4-N6-C7 -176° | 0.17
3: C1-C2-C3-C4 -131°; C2-C3-C4-O5 -5°; C3-C4-N6-C7 175° | 0.37
4: C1-C2-C3-C4 -130°; C2-C3-C4-O5 -6°; C3-C4-N6-C7 -8° | 0.37
5: C1-C2-C3-C4 112°; C2-C3-C4-O5 -102°; C3-C4-N6-C7 -176° | 0.79

C=CCC(=O)N(C)CC(C)=O:

1: C1-C2-C3-C4 1°; C2-C3-C4-O5 99°; C3-C4-N6-C7 17°; C4-N6-C8-C9 -76°; N6-C8-C9-C10 164° | 0.00
2: C1-C2-C3-C4 -1°; C2-C3-C4-O5 100°; C3-C4-N6-C7 17°; C4-N6-C8-C9 -70°; N6-C8-C9-C10 155° | 0.01
3: C1-C2-C3-C4 2°; C2-C3-C4-O5 -105°; C3-C4-N6-C7 13°; C4-N6-C8-C9 -77°; N6-C8-C9-C10 169° | 0.83
4: C1-C2-C3-C4 -134°; C2-C3-C4-O5 -104°; C3-C4-N6-C7 -176°; C4-N6-C8-C9 -87°; N6-C8-C9-C10 178° | 1.53
5: C1-C2-C3-C4 3°; C2-C3-C4-O5 -104°; C3-C4-N6-C7 4°; C4-N6-C8-C9 -97°; N6-C8-C9-C10 37° | 1.71

C=CCC(=O)N(C)CC(N)=O:

1: C1-C2-C3-C4 -129°; C2-C3-C4-O5 -89°; C3-C4-N6-C7 -11°; C4-N6-C8-C9 88°; N6-C8-C9-N10 -76°; hydrogen bond N10-H···O5 2.05 Å | 0.00
2: C1-C2-C3-C4 -129°; C2-C3-C4-O5 -101°; C3-C4-N6-C7 13°; C4-N6-C8-C9 -85°; N6-C8-C9-N10 74°; hydrogen bond N10-H···O5 2.05 Å | 0.42
3: C1-C2-C3-C4 130°; C2-C3-C4-O5 12°; C3-C4-N6-C7 -11°; C4-N6-C8-C9 87°; N6-C8-C9-N10 -77°; hydrogen bond N10-H···O5 2.06 Å | 0.53
4: C1-C2-C3-C4 4°; C2-C3-C4-O5 -105°; C3-C4-N6-C7 11°; C4-N6-C8-C9 -85°; N6-C8-C9-N10 76°; hydrogen bond N10-H···O5 2.06 Å | 0.65
5: C1-C2-C3-C4 128°; C2-C3-C4-O5 3°; C3-C4-N6-C7 13°; C4-N6-C8-C9 -85°; N6-C8-C9-N10 76°; hydrogen bond N10-H···O5 2.07 Å | 0.69

C=CCC(=O)N(C)C[C@H]1CO1:

1: C1-C2-C3-C4 -129°; C2-C3-C4-O5 -97°; C3-C4-N6-C7 12°; C4-N6-C8-C9 -87°; N6-C8-C9-C10 -143° | 0.00
2: C1-C2-C3-C4 124°; C2-C3-C4-O5 93°; C3-C4-N6-C7 13°; C4-N6-C8-C9 -85°; N6-C8-C9-C10 -147° | 0.08
3: C1-C2-C3-C4 2°; C2-C3-C4-O5 -102°; C3-C4-N6-C7 10°; C4-N6-C8-C9 -88°; N6-C8-C9-C10 -144° | 0.28
4: C1-C2-C3-C4 130°; C2-C3-C4-O5 2°; C3-C4-N6-C7 12°; C4-N6-C8-C9 -88°; N6-C8-C9-C10 -145° | 0.29
5: C1-C2-C3-C4 -130°; C2-C3-C4-O5 -5°; C3-C4-N6-C7 15°; C4-N6-C8-C9 -85°; N6-C8-C9-C10 -145° | 0.29

C=CCC(=O)N(C)CCC:

1: C1-C2-C3-C4 125°; C2-C3-C4-O5 97°; C3-C4-N6-C7 6°; C4-N6-C8-C9 -103°; N6-C8-C9-C10 58° | 0.00
2: C1-C2-C3-C4 -129°; C2-C3-C4-O5 -93°; C3-C4-N6-C7 5°; C4-N6-C8-C9 -105°; N6-C8-C9-C10 60° | 0.00
3: C1-C2-C3-C4 3°; C2-C3-C4-O5 -100°; C3-C4-N6-C7 -10°; C4-N6-C8-C9 82°; N6-C8-C9-C10 179° | 0.18
4: C1-C2-C3-C4 -127°; C2-C3-C4-O5 -102°; C3-C4-N6-C7 4°; C4-N6-C8-C9 -86°; N6-C8-C9-C10 -179° | 0.32
5: C1-C2-C3-C4 129°; C2-C3-C4-O5 4°; C3-C4-N6-C7 10°; C4-N6-C8-C9 -84°; N6-C8-C9-C10 180° | 0.54